Conformers (calculated, isolated molecules, atoms numbered as in the SMILES, hydrogens last, from a machine-learned potential, ±0.1 kcal/mol):

**NCN1CC[C@H](CO)CC1=O**

conformer,shape,ΔE (kcal/mol)
1,H12-N1-C2-N3 -77°; N1-C2-N3-C4 -81°; C5-C6-C7-O8 62°; C6-C7-O8-H23 179°,0.00
2,H12-N1-C2-N3 -78°; N1-C2-N3-C4 -81°; C5-C6-C7-O8 61°; C6-C7-O8-H23 70°,0.16
3,H12-N1-C2-N3 58°; N1-C2-N3-C4 -90°; C5-C6-C7-O8 65°; C6-C7-O8-H23 -74°,0.20
4,H12-N1-C2-N3 62°; N1-C2-N3-C4 111°; C5-C6-C7-O8 66°; C6-C7-O8-H23 -75°,0.46
5,H12-N1-C2-N3 62°; N1-C2-N3-C4 113°; C5-C6-C7-O8 -61°; C6-C7-O8-H23 75°,0.64

**C[C@]1(OC/N=N/c2cnn[nH]2)CCOC[C@H](N)[C@H]1NN**

conformer,shape,ΔE (kcal/mol)
1,C1-C2-O3-C4 -168°; C2-O3-C4-N5 -74°; O3-C4-N5-N6 -152°; N5-N6-C7-C8 -171°; C15-C16-N17-H35 -122°; hydrogen bond N11-H···N17 1.86 Å; hydrogen bond N19-H···O3 2.27 Å,0.00
2,C1-C2-O3-C4 173°; C2-O3-C4-N5 176°; O3-C4-N5-N6 2°; N5-N6-C7-C8 180°; C15-C16-N17-H35 63°,3.96
3,C1-C2-O3-C4 -45°; C2-O3-C4-N5 90°; O3-C4-N5-N6 -147°; N5-N6-C7-C8 -1°; C15-C16-N17-H35 64°,4.01
4,C1-C2-O3-C4 -54°; C2-O3-C4-N5 -169°; O3-C4-N5-N6 150°; N5-N6-C7-C8 -180°; C15-C16-N17-H35 61°; hydrogen bond N20-H···N17 2.19 Å,4.30
5,C1-C2-O3-C4 -65°; C2-O3-C4-N5 -89°; O3-C4-N5-N6 161°; N5-N6-C7-C8 1°; C15-C16-N17-H35 -177°,5.37

**C[C@]1(OC/N=N/c2cnn[nH]2)CCOC[C@@H](N)[C@@H]1NN**

conformer,shape,ΔE (kcal/mol)
1,C1-C2-O3-C4 -152°; C2-O3-C4-N5 -54°; O3-C4-N5-N6 -128°; N5-N6-C7-C8 172°; C15-C16-N17-H35 -81°; hydrogen bond N11-H···N17 1.90 Å; hydrogen bond N17-H···O14 2.22 Å,0.00
2,C1-C2-O3-C4 -172°; C2-O3-C4-N5 92°; O3-C4-N5-N6 -151°; N5-N6-C7-C8 0°; C15-C16-N17-H35 -61°; hydrogen bond N19-H···N17 2.24 Å,2.89
3,C1-C2-O3-C4 180°; C2-O3-C4-N5 105°; O3-C4-N5-N6 0°; N5-N6-C7-C8 -179°; C15-C16-N17-H35 -64°,3.20
4,C1-C2-O3-C4 69°; C2-O3-C4-N5 -178°; O3-C4-N5-N6 139°; N5-N6-C7-C8 180°; C15-C16-N17-H35 -51°; hydrogen bond N20-H···N17 2.24 Å,4.79
5,C1-C2-O3-C4 -170°; C2-O3-C4-N5 90°; O3-C4-N5-N6 -147°; N5-N6-C7-C8 -178°; C15-C16-N17-H35 -41°; hydrogen bond N19-H···O3 2.17 Å,5.69

**O[C@H](CCc1ccccc1)Cc1ccccc1**

conformer,shape,ΔE (kcal/mol)
1,H18-O1-C2-C3 177°; O1-C2-C3-C4 59°; C2-C3-C4-C5 60°; C3-C4-C5-C6 79°; O1-C2-C11-C12 -61°,0.00
2,H18-O1-C2-C3 177°; O1-C2-C3-C4 60°; C2-C3-C4-C5 179°; C3-C4-C5-C6 87°; O1-C2-C11-C12 -60°,0.80
3,H18-O1-C2-C3 67°; O1-C2-C3-C4 57°; C2-C3-C4-C5 63°; C3-C4-C5-C6 -95°; O1-C2-C11-C12 61°,1.04
4,H18-O1-C2-C3 -179°; O1-C2-C3-C4 -61°; C2-C3-C4-C5 177°; C3-C4-C5-C6 -95°; O1-C2-C11-C12 -179°,2.50

**CC(=O)COC(C)=O**

conformer,shape,ΔE (kcal/mol)
1,C1-C2-C4-O5 -174°; C2-C4-O5-C6 72°; C4-O5-C6-C7 -173°,0.00
2,C1-C2-C4-O5 -4°; C2-C4-O5-C6 -80°; C4-O5-C6-C7 -177°,0.55
3,C1-C2-C4-O5 19°; C2-C4-O5-C6 -168°; C4-O5-C6-C7 -179°,1.36
4,C1-C2-C4-O5 179°; C2-C4-O5-C6 180°; C4-O5-C6-C7 180°,2.34

**C#CN1CC[C@H]2O[C@H](NC(C)=O)[C@@](N)(CN)[C@]2(C(F)(F)F)[C@H]1Cl**

conformer,shape,ΔE (kcal/mol)
1,O7-C8-N9-C10 128°; C8-N9-C10-C11 -178°; C8-C13-N14-H35 -178°; C8-C13-C15-N16 -66°; C13-C15-N16-H39 82°; hydrogen bond N14-H···N16 2.29 Å; hydrogen bond N16-H···O12 2.17 Å,0.00
2,O7-C8-N9-C10 126°; C8-N9-C10-C11 -174°; C8-C13-N14-H35 71°; C8-C13-C15-N16 -66°; C13-C15-N16-H39 -161°; hydrogen bond N14-H···N16 2.29 Å; hydrogen bond N16-H···O12 2.18 Å,0.02
3,O7-C8-N9-C10 140°; C8-N9-C10-C11 -167°; C8-C13-N14-H35 38°; C8-C13-C15-N16 -176°; C13-C15-N16-H39 160°; hydrogen bond N14-H···N16 2.25 Å,1.17
4,O7-C8-N9-C10 134°; C8-N9-C10-C11 -168°; C8-C13-N14-H35 157°; C8-C13-C15-N16 -169°; C13-C15-N16-H39 -81°; hydrogen bond N14-H···N16 2.27 Å,1.78